Geometry and vibrations (calculated, gas phase, Å, at the energy minimum):

**O=C(CC1CCC1)O/N=C/CO, C8H13NO3**

25
O=C(CC1CCC1)O/N=C/CO
O 0.57 -0.62 -1.33
C -0.20 -0.04 -0.62
C 0.06 1.23 0.14
C 1.53 1.52 0.28
C 1.96 2.72 1.15
C 3.15 1.87 1.65
C 2.37 0.61 1.20
O -1.49 -0.46 -0.38
N -1.85 -1.57 -1.16
C -2.96 -2.04 -0.77
C -3.52 -3.21 -1.51
O -2.73 -3.61 -2.60
H -0.43 1.16 1.11
H -0.45 2.03 -0.40
H 2.00 1.58 -0.70
H 2.17 3.66 0.66
H 1.24 2.89 1.96
H 4.03 2.03 1.03
H 3.43 1.95 2.70
H 2.92 -0.21 0.74
H 1.76 0.22 2.02
H -3.50 -1.63 0.08
H -3.62 -4.04 -0.80
H -4.52 -2.96 -1.85
H -1.93 -3.07 -2.59

Vibrational wavenumbers, cm⁻¹: 19, 31, 56, 70, 94, 133, 167, 176, 235, 288, 317, 332, 357, 405, 461, 574, 629, 706, 730, 777, 803, 887, 888, 914, 916, 938, 965, 970, 985, 1002, 1057, 1063, 1118, 1142, 1154, 1165, 1205, 1227, 1259, 1261, 1270, 1272, 1279, 1299, 1326, 1340, 1349, 1417, 1465, 1467, 1484, 1491, 1509, 1519, 1703, 1845, 3011, 3040, 3040, 3048, 3052, 3071, 3077, 3093, 3116, 3125, 3137, 3140, 3768
Zero-point energy: 545.7 kJ/mol
Entropy at 298.15 K (vibrations below 60 cm^-1 counted as 60): 476.9 J/(mol K)
Rotational constants (GHz): 3.436, 0.308, 0.299

**O=C(CC1CCC1)O/N=C\O, C7H11NO3**

22
O=C(CC1CCC1)O/N=C\O
O -0.24 2.17 -0.44
C -0.82 1.21 -0.04
C -0.37 -0.22 -0.17
C 0.97 -0.31 -0.88
C 2.24 0.19 -0.15
C 3.00 -1.01 -0.76
C 1.63 -1.70 -0.99
O -2.01 1.44 0.62
N -2.67 0.26 1.08
C -3.76 0.63 1.63
O -4.22 1.87 1.76
H -1.14 -0.78 -0.70
H -0.31 -0.66 0.82
H 0.91 0.16 -1.86
H 2.58 1.19 -0.37
H 2.13 0.07 0.93
H 3.46 -0.74 -1.71
H 3.73 -1.52 -0.14
H 1.36 -2.32 -0.14
H 1.48 -2.26 -1.91
H -4.39 -0.14 2.04
H -3.57 2.47 1.36

Vibrational wavenumbers, cm⁻¹: 31, 58, 85, 95, 126, 166, 204, 235, 331, 409, 517, 520, 547, 553, 648, 652, 764, 777, 811, 888, 892, 916, 938, 940, 968, 987, 991, 1062, 1128, 1154, 1158, 1180, 1206, 1226, 1258, 1260, 1271, 1280, 1297, 1324, 1357, 1398, 1416, 1451, 1484, 1491, 1519, 1712, 1834, 3050, 3053, 3055, 3070, 3073, 3096, 3114, 3127, 3138, 3246, 3735
Zero-point energy: 474.1 kJ/mol
Entropy at 298.15 K (vibrations below 60 cm^-1 counted as 60): 438.8 J/(mol K)
Rotational constants (GHz): 3.247, 0.460, 0.421